Conformers (calculated, isolated molecules, atoms numbered as in the SMILES, hydrogens last, ±0.4 kJ/mol):

**CP(C)[C@@H]1CC[C@H]1c1ccc([N+](=O)[O-])cc1**

conformer	shape	relative energy (kJ/mol)
1	C1-P2-C4-C5 -77°; C6-C7-C8-C9 50°; C10-C11-N12-O13 0°	0.0
2	C1-P2-C4-C5 171°; C6-C7-C8-C9 -125°; C10-C11-N12-O13 -180°	2.6
3	C1-P2-C4-C5 46°; C6-C7-C8-C9 146°; C10-C11-N12-O13 0°	2.8
4	C1-P2-C4-C5 45°; C6-C7-C8-C9 -130°; C10-C11-N12-O13 0°	4.8

**CP(C)[C@@H]1CC[C@@H]1c1ccccc1**

conformer	shape	relative energy (kJ/mol)
1	C1-P2-C4-C5 -178°; C6-C7-C8-C9 -28°	0.0
2	C1-P2-C4-C5 35°; C6-C7-C8-C9 -10°	6.9
3	C1-P2-C4-C5 41°; C6-C7-C8-C9 19°	7.7
4	C1-P2-C4-C5 -79°; C6-C7-C8-C9 142°	9.0
5	C1-P2-C4-C5 165°; C6-C7-C8-C9 -3°	15.8